Isomers, computed (isolated molecules, 298.15 K):

C5H11N3 (±0.4 kcal/mol)

| isomer | ΔH relative to the lowest isomer listed (kcal/mol) |
| --- | --- |
| N#CC[C@@H](N)CCN | 0.0 |
| CN(C)C[C@@H](N)C#N | 14.2 |

C11H16N2O2 (±0.7 kcal/mol)

| isomer | ΔH relative to the lowest isomer listed (kcal/mol) |
| --- | --- |
| NCCOC(=O)NCCc1ccccc1 | 0.0 |
| CN(C)[C@@H](N)C(=O)OCc1ccccc1 | 18.8 |
| CC(=O)Oc1cc(CN)ccc1N(C)C | 19.2 |
| CCC[C@@H](CN)c1ccc([N+](=O)[O-])cc1 | 70.8 |

C4H5F3N2O (±0.2 kcal/mol)

| isomer | ΔH relative to the lowest isomer listed (kcal/mol) |
| --- | --- |
| N[C@@H]1NC(=O)[C@H]1C(F)(F)F | 0.0 |
| N[C@@H]1NC(=O)[C@@H]1C(F)(F)F | 0.5 |